# Reaction thermochemistry, computed (isolated molecules, 298.15 K, ±0.03 eV)

| reaction | reaction enthalpy (eV) |
| --- | --- |
| C=C(C)C(=O)C=CCO + methylamine, CN = C=C(C)C(C=CCO)=NC + water, O | -0.025 |
| C=CCC(=O)C=CCO + methane, C = C=CCC(=O)C=C + ethanol, CCO | 0.194 |